# Calculated conformers (gas phase, atoms numbered as in the SMILES, hydrogens last, ±0.1 kcal/mol)

## FC(F)[C@@H]1C=CCC[C@H]1c1cccs1

conformer	shape	ΔE (kcal/mol)
1	F1-C2-C4-C5 59°; C8-C9-C10-C11 -118°	0.00
2	F1-C2-C4-C5 -56°; C8-C9-C10-C11 105°	1.20
3	F1-C2-C4-C5 -56°; C8-C9-C10-C11 -114°	2.11
4	F1-C2-C4-C5 -171°; C8-C9-C10-C11 64°	2.99

## CC(=O)C[C@@H]1CO1

conformer	shape	ΔE (kcal/mol)
1	C1-C2-C4-C5 96°; C2-C4-C5-C6 35°	0.00
2	C1-C2-C4-C5 -69°; C2-C4-C5-C6 147°	0.07
3	C1-C2-C4-C5 -180°; C2-C4-C5-C6 -95°	0.14
4	C1-C2-C4-C5 -112°; C2-C4-C5-C6 -89°	1.50

## O=C(N[C@@H]1CCCC[C@@H]1OC(=O)[C@H]1CCCCS1)c1ccncc1

conformer	shape	ΔE (kcal/mol)
1	O1-C2-N3-C4 11°; C2-N3-C4-C5 -74°; C8-C9-O10-C11 169°; C9-O10-C11-O12 -10°; O10-C11-C13-C14 170°; N3 on C4 axial; O10 on C9 equatorial; C11 on C13 axial	0.00
2	O1-C2-N3-C4 10°; C2-N3-C4-C5 -162°; C8-C9-O10-C11 140°; C9-O10-C11-O12 -9°; O10-C11-C13-C14 150°	0.88
3	O1-C2-N3-C4 4°; C2-N3-C4-C5 -154°; C8-C9-O10-C11 142°; C9-O10-C11-O12 -8°; O10-C11-C13-C14 158°	6.34
4	O1-C2-N3-C4 6°; C2-N3-C4-C5 -74°; C8-C9-O10-C11 148°; C9-O10-C11-O12 7°; O10-C11-C13-C14 -47°; hydrogen bond N3-H···O12 1.98 Å	6.46

## O=C(N[C@@H]1CCCC[C@H]1OC(=O)[C@@H]1CCCCS1)c1ccncc1

conformer	shape	ΔE (kcal/mol)
1	O1-C2-N3-C4 3°; C2-N3-C4-C5 -81°; C8-C9-O10-C11 -146°; C9-O10-C11-O12 -1°; O10-C11-C13-C14 -84°; N3 on C4 equatorial; O10 on C9 equatorial; C11 on C13 axial; hydrogen bond N3-H···O12 2.15 Å	0.00
2	O1-C2-N3-C4 13°; C2-N3-C4-C5 -100°; C8-C9-O10-C11 -150°; C9-O10-C11-O12 8°; O10-C11-C13-C14 -173°; hydrogen bond N3-H···O12 2.16 Å	3.68
3	O1-C2-N3-C4 -7°; C2-N3-C4-C5 67°; C8-C9-O10-C11 73°; C9-O10-C11-O12 4°; O10-C11-C13-C14 -135°; N3 on C4 equatorial; O10 on C9 equatorial; C11 on C13 axial	5.41
4	O1-C2-N3-C4 -3°; C2-N3-C4-C5 65°; C8-C9-O10-C11 70°; C9-O10-C11-O12 -5°; O10-C11-C13-C14 49°; N3 on C4 equatorial; O10 on C9 equatorial; C11 on C13 equatorial	5.58
5	O1-C2-N3-C4 6°; C2-N3-C4-C5 -92°; C8-C9-O10-C11 -147°; C9-O10-C11-O12 2°; O10-C11-C13-C14 83°; hydrogen bond N3-H···O12 2.19 Å	5.78

## O=C(N[C@@H]1CCCC[C@H]1OC(=O)[C@H]1CCCCS1)c1ccncc1

conformer	shape	ΔE (kcal/mol)
1	O1-C2-N3-C4 0°; C2-N3-C4-C5 -160°; C8-C9-O10-C11 -80°; C9-O10-C11-O12 -1°; O10-C11-C13-C14 -98°; N3 on C4 axial; O10 on C9 axial; C11 on C13 equatorial	0.00
2	O1-C2-N3-C4 -4°; C2-N3-C4-C5 -158°; C8-C9-O10-C11 -81°; C9-O10-C11-O12 0°; O10-C11-C13-C14 -88°; N3 on C4 axial; O10 on C9 axial; C11 on C13 equatorial	0.04
3	O1-C2-N3-C4 4°; C2-N3-C4-C5 -84°; C8-C9-O10-C11 -145°; C9-O10-C11-O12 -5°; O10-C11-C13-C14 148°; hydrogen bond N3-H···O12 2.12 Å	0.13
4	O1-C2-N3-C4 -2°; C2-N3-C4-C5 -86°; C8-C9-O10-C11 -149°; C9-O10-C11-O12 0°; O10-C11-C13-C14 -12°; hydrogen bond N3-H···O12 2.20 Å	0.80
5	O1-C2-N3-C4 2°; C2-N3-C4-C5 -128°; C8-C9-O10-C11 -142°; C9-O10-C11-O12 -1°; O10-C11-C13-C14 -180°; N3 on C4 axial; O10 on C9 axial; C11 on C13 equatorial	1.38

## O=S(=O)(c1ccc2nsnc2c1)c1ccco1

conformer	shape	ΔE (kcal/mol)
1	O1-S2-C4-C5 -34°; O1-S2-C13-C14 4°	0.00
2	O1-S2-C4-C5 169°; O1-S2-C13-C14 4°	0.14
3	O1-S2-C4-C5 30°; O1-S2-C13-C14 137°	0.16